**Geometry (calculated, isolated molecules, Å, at the energy minimum)**

CC(C)(C)n1cnc(C(=O)Nc2nnns2)c1F, C9H11FN6OS:

29
C9H11FN6OS
C 1.474 -0.191 0.341
H -0.236 -3.323 0.789
C -1.607 -1.923 0.150
C 2.632 2.384 -0.058
H 2.526 -0.101 0.536
H 1.209 3.612 -2.015
C -0.515 -0.954 0.125
H -0.701 3.148 0.405
H 2.862 2.161 0.983
C -0.546 0.370 -0.213
H 2.937 3.409 -0.257
N -3.855 -5.798 0.699
H -0.191 2.539 -2.037
C 0.369 3.198 0.590
F -1.539 1.133 -0.609
N 0.714 0.872 -0.081
N 0.776 -1.288 0.474
N -1.207 -3.173 0.553
H 0.559 2.938 1.630
C 1.142 2.269 -0.341
H 1.410 1.912 -2.457
C -2.079 -4.221 0.647
N -2.725 -6.276 1.046
H 3.216 1.729 -0.703
N -1.681 -5.409 1.031
H 0.696 4.224 0.424
O -2.762 -1.677 -0.149
C 0.870 2.598 -1.806
S -3.746 -4.163 0.301

Rotational constants (GHz): 1.352, 0.157, 0.145

CC(C)(C)n1cnc(C[C@H](OC(F)(F)F)[C@H]2CC[C@H](F)C2)n1, C14H21F4N3O:

43
C14H21F4N3O
H 4.189 0.298 2.466
H 2.096 2.599 -0.501
C 2.933 1.926 -0.317
F -4.092 -4.045 0.126
C 3.104 2.777 2.029
H 2.273 3.460 1.858
C -1.841 -1.369 0.299
H -3.617 -0.824 -1.730
H -3.471 0.771 -0.970
C -1.647 -0.470 -0.905
H -1.040 -2.187 -2.085
C -0.864 -1.112 -2.069
H -1.907 -1.201 -3.989
H -0.666 0.044 -3.947
F -3.265 -3.127 1.894
C 0.787 1.116 2.384
C -0.529 -1.820 0.931
N 1.419 -0.307 0.833
H 5.097 1.094 1.171
H 0.050 -2.388 0.205
F -4.572 -2.003 0.618
H 0.206 -0.954 -1.957
C -1.426 -0.459 -3.352
H 4.025 3.298 1.776
N -0.174 0.209 2.347
C -2.943 0.017 -1.552
C 0.262 -0.644 1.383
H 3.143 2.519 3.087
H 2.810 1.041 -0.936
C 4.162 0.593 1.417
C -2.464 0.550 -2.884
C 2.994 1.537 1.156
H 3.856 2.431 -0.600
C -3.593 -2.920 0.612
F -1.826 1.778 -2.659
H -1.100 0.406 -0.552
N 1.748 0.829 1.492
H 4.068 -0.301 0.806
H -3.255 0.743 -3.606
H -0.751 -2.465 1.780
O -2.553 -2.559 -0.138
H 0.817 1.971 3.034
H -2.445 -0.852 1.046

Rotational constants (GHz): 0.400, 0.161, 0.129

CC(C)(C)n1cnc(C[C@H](OC(F)(F)F)[C@H]2CC[C@@H](F)C2)n1, C14H21F4N3O:

43
C14H21F4N3O
H -3.026 0.016 -0.525
H -0.865 2.906 2.458
C 0.858 -1.476 -1.010
H 0.322 0.359 4.928
H 0.621 -2.242 -0.275
H 1.782 -0.097 4.025
H -0.142 -1.448 3.466
H -0.854 0.675 -1.618
C -2.521 0.946 -3.345
C -0.243 -1.331 -2.083
F 3.007 -0.669 -1.653
H -0.042 -1.198 -4.265
C 1.104 0.723 4.263
C -0.423 2.487 3.359
C 1.757 -1.928 -3.229
H 0.851 0.027 -3.360
H 1.005 -0.539 -0.472
H -0.745 -2.295 -2.214
C -1.310 -0.308 -1.749
N -0.840 0.630 1.104
N -0.249 0.321 2.280
C 0.538 -1.020 -3.363
H 2.708 -2.624 -1.375
C -0.500 -0.963 2.576
H 1.465 -2.965 -3.407
F -1.458 1.631 -3.791
C -2.164 -0.649 -0.531
C 0.522 1.346 3.004
H 2.298 1.012 1.811
N -1.236 -1.527 1.632
O -2.203 -0.267 -2.898
H -2.527 -1.672 -0.613
H 0.127 3.269 3.880
H 1.220 2.262 1.178
H 2.583 -1.685 -3.893
F -3.372 0.814 -4.349
C -1.417 -0.509 0.752
C 1.637 1.834 2.086
H 2.223 2.596 2.598
H 1.671 1.485 4.794
F -3.094 1.717 -2.410
C 2.154 -1.775 -1.771
H -1.224 2.133 4.008

Rotational constants (GHz): 0.352, 0.182, 0.145

CC(C)(C)n1cncn1, C6H11N3:

20
C6H11N3
C -1.123 1.391 0.912
H 2.271 -0.690 -1.146
C 0.272 -0.222 -0.507
C -0.929 0.374 2.720
N -0.368 0.298 0.711
C -0.292 -1.611 -0.783
N -1.500 1.477 2.176
N -0.235 -0.372 1.879
H 0.178 -2.027 -1.673
H 0.352 1.717 -1.481
H -1.373 2.089 0.134
H -1.023 0.110 3.758
C 1.775 -0.290 -0.262
H 0.443 0.328 -2.561
H -1.108 0.777 -1.854
H 2.174 0.702 -0.057
H -1.368 -1.561 -0.948
H 1.988 -0.935 0.587
C -0.036 0.715 -1.664
H -0.100 -2.270 0.061

Rotational constants (GHz): 3.172, 1.310, 1.162

CC(C)(C)n1cnnn1, C5H10N4:

19
C5H10N4
N -1.362 1.676 2.328
H -0.094 -0.681 -2.411
H 1.323 1.537 -0.785
C 0.424 -1.689 0.097
N -0.606 0.411 0.740
N -1.819 -0.056 1.084
C 1.487 0.500 -0.493
H 2.080 0.474 0.420
C -0.348 1.473 1.516
H -0.518 -2.210 0.245
C 0.173 -0.246 -0.326
C -0.644 -0.190 -1.610
H 0.550 2.059 1.474
H 0.992 -1.723 1.025
N -2.259 0.704 2.031
H -1.598 -0.696 -1.476
H 0.993 -2.200 -0.679
H -0.834 0.843 -1.900
H 2.062 0.016 -1.280

Rotational constants (GHz): 3.204, 1.307, 1.165